Conformers, calculated (gas phase, atoms numbered as in the SMILES, hydrogens last, machine-learned potential, ±0.1 kcal/mol)

C=C[C@H]1[C@H]2[C@H](C)C[C@H](C(C)(C)C)C[C@@H]2N[C@@H]1O

conformer,shape,relative energy (kcal/mol)
1,C1-C2-C3-C4 122°; C7-C8-C9-C10 57°; N15-C16-O17-H44 17°; C3 on C4 equatorial; C6 on C5 equatorial; C9 on C8 equatorial; N15 on C14 equatorial,0.00
2,C1-C2-C3-C4 -98°; C7-C8-C9-C10 60°; N15-C16-O17-H44 11°; C3 on C4 equatorial; C6 on C5 equatorial; C9 on C8 equatorial; N15 on C14 equatorial,0.49
3,C1-C2-C3-C4 -9°; C7-C8-C9-C10 59°; N15-C16-O17-H44 21°; C3 on C4 equatorial; C6 on C5 equatorial; C9 on C8 equatorial; N15 on C14 equatorial,2.85
4,C1-C2-C3-C4 -95°; C7-C8-C9-C10 175°; N15-C16-O17-H44 -62°; C3 on C4 equatorial; C6 on C5 equatorial; C9 on C8 equatorial; N15 on C14 equatorial,3.39
5,C1-C2-C3-C4 126°; C7-C8-C9-C10 60°; N15-C16-O17-H44 70°; C3 on C4 equatorial; C6 on C5 equatorial; C9 on C8 equatorial; N15 on C14 equatorial,3.47

C=C[C@H]1[C@@H]2[C@@H](C)C[C@H](C(C)(C)C)C[C@@H]2N[C@@H]1O

conformer,shape,relative energy (kcal/mol)
1,C1-C2-C3-C4 118°; C7-C8-C9-C10 178°; N15-C16-O17-H44 87°; C3 on C4 axial; C6 on C5 axial; C9 on C8 equatorial; N15 on C14 equatorial,0.00
2,C1-C2-C3-C4 128°; C7-C8-C9-C10 -70°; N15-C16-O17-H44 -46°,0.29
3,C1-C2-C3-C4 8°; C7-C8-C9-C10 51°; N15-C16-O17-H44 -45°,0.63
4,C1-C2-C3-C4 2°; C7-C8-C9-C10 62°; N15-C16-O17-H44 83°; C3 on C4 axial; C6 on C5 axial; C9 on C8 equatorial; N15 on C14 equatorial,0.97
5,C1-C2-C3-C4 -135°; C7-C8-C9-C10 168°; N15-C16-O17-H44 -49°,1.19